Computed geometry and vibrations (gas phase, Å, at the energy minimum)

**O=[N+]([O-])c1ccc(C/C=C\F)cc1, C9H8FNO2**

21
O=[N+]([O-])c1ccc(C/C=C\F)cc1 C9H8FNO2
O 0.7610 -3.6126 2.7049
N 0.2645 -3.4369 1.6020
O -0.2741 -4.3073 0.9338
C 0.3181 -2.0829 1.0389
C -0.2710 -1.8464 -0.1951
C -0.2175 -0.5637 -0.7169
C 0.4194 0.4681 -0.0230
C 0.4690 1.8560 -0.6152
C -0.9024 2.4130 -0.8502
C -1.3957 2.7326 -2.0374
F -0.6779 2.5885 -3.1658
C 0.9999 0.1933 1.2132
C 0.9536 -1.0848 1.7570
H -0.7557 -2.6549 -0.7189
H -0.6773 -0.3558 -1.6738
H 1.0202 2.5120 0.0597
H 1.0134 1.8304 -1.5588
H -1.5579 2.5540 -0.0017
H -2.3823 3.1260 -2.2244
H 1.4958 0.9846 1.7587
H 1.3968 -1.3131 2.7132

Harmonic vibrations (cm^-1): 17, 28, 55, 81, 156, 186, 245, 309, 356, 360, 418, 459, 522, 534, 630, 640, 686, 706, 762, 772, 829, 852, 868, 879, 930, 943, 982, 997, 999, 1036, 1106, 1123, 1134, 1198, 1215, 1227, 1271, 1321, 1339, 1352, 1387, 1414, 1448, 1489, 1535, 1585, 1650, 1656, 1727, 3054, 3104, 3187, 3188, 3191, 3234, 3234, 3235
Zero-point energy: 412 kJ/mol
Entropy at 298.15 K (vibrations below 60 cm^-1 counted as 60): 448.0 J/(mol K)
Rotational constants (GHz): 2.413, 0.329, 0.300

**OB(O)/C=C\CC1CCC1, C7H13BO2**

23
OB(O)/C=C\CC1CCC1 C7H13BO2
O -0.8320 -1.8976 -1.1066
B -2.0279 -1.2413 -1.1526
O -2.9639 -1.7370 -2.0236
C -2.3249 0.0151 -0.2816
C -1.5861 0.5334 0.7136
C -0.2674 0.0420 1.2161
C 0.8548 1.0231 0.8837
C 2.2533 0.4464 1.2123
C 2.3862 0.0194 -0.2673
C 1.2492 1.0068 -0.6134
H -0.8308 -2.6438 -1.7108
H -3.7834 -1.2436 -2.0159
H -3.2535 0.5413 -0.4942
H -1.9555 1.4273 1.2112
H -0.3203 -0.0616 2.3039
H -0.0362 -0.9357 0.7985
H 0.6291 2.0031 1.3073
H 2.9632 1.2312 1.4695
H 2.2949 -0.3335 1.9719
H 2.0766 -1.0125 -0.4217
H 3.3496 0.1752 -0.7468
H 0.4885 0.6707 -1.3158
H 1.6364 1.9717 -0.9377

Harmonic vibrations (cm^-1): 31, 49, 65, 146, 154, 221, 269, 334, 362, 406, 434, 519, 584, 610, 661, 669, 763, 772, 786, 845, 889, 921, 934, 947, 971, 1005, 1016, 1030, 1044, 1073, 1090, 1145, 1182, 1211, 1252, 1260, 1266, 1276, 1285, 1302, 1313, 1329, 1387, 1419, 1464, 1479, 1487, 1496, 1515, 1677, 3025, 3049, 3057, 3065, 3074, 3095, 3108, 3116, 3118, 3130, 3135, 3847, 3895
Zero-point energy: 521 kJ/mol
Entropy at 298.15 K (vibrations below 60 cm^-1 counted as 60): 425.3 J/(mol K)
Rotational constants (GHz): 2.497, 0.734, 0.638

**OB(O)C/C=C\C(F)F, C4H7BF2O2**

16
OB(O)C/C=C\C(F)F C4H7BF2O2
O -1.6224 -0.1732 -1.3648
B -1.2987 -1.1589 -0.4883
O -1.9339 -2.3572 -0.5881
C -0.2148 -0.9742 0.6604
C 1.1097 -0.5497 0.1109
C 1.5700 0.7014 0.0280
C 0.8156 1.8756 0.5405
F 1.6137 2.9669 0.5840
F -0.2270 2.1938 -0.3104
H -1.1422 0.6469 -1.2222
H -2.5785 -2.3546 -1.2997
H -0.6025 -0.2287 1.3603
H -0.1119 -1.9118 1.2044
H 1.7272 -1.3363 -0.3059
H 2.5212 0.9226 -0.4347
H 0.3744 1.7375 1.5257

Harmonic vibrations (cm^-1): 36, 48, 99, 137, 179, 293, 356, 406, 446, 490, 543, 601, 622, 644, 672, 727, 820, 880, 973, 1006, 1024, 1041, 1074, 1092, 1155, 1201, 1218, 1260, 1363, 1374, 1385, 1452, 1457, 1477, 1703, 3037, 3105, 3109, 3164, 3204, 3826, 3847
Zero-point energy: 314 kJ/mol
Entropy at 298.15 K (vibrations below 60 cm^-1 counted as 60): 402.5 J/(mol K)
Rotational constants (GHz): 3.505, 0.836, 0.723

**OB(O)C/C=C/CCl, C4H8BClO2**

16
OB(O)C/C=C/CCl C4H8BClO2
O 1.1872 0.8944 3.0307
B 0.6497 0.3303 1.9161
O 0.2704 -0.9771 1.9633
C 0.4509 1.2309 0.6268
C 0.3595 0.4216 -0.6254
C -0.7815 -0.0064 -1.1721
C -0.8244 -0.8980 -2.3587
Cl -1.4314 -2.5292 -1.8881
H 1.2205 0.2721 3.7605
H -0.0931 -1.2874 1.1300
H -0.4759 1.7932 0.7756
H 1.2538 1.9657 0.5686
H 1.2950 0.1048 -1.0777
H -1.7352 0.2758 -0.7388
H 0.1624 -1.0460 -2.7861
H -1.5080 -0.5448 -3.1246

Harmonic vibrations (cm^-1): 36, 52, 82, 114, 228, 290, 331, 366, 439, 466, 566, 604, 646, 705, 774, 854, 863, 911, 997, 1029, 1048, 1056, 1106, 1149, 1212, 1228, 1282, 1335, 1352, 1369, 1443, 1461, 1494, 1712, 3034, 3094, 3097, 3134, 3148, 3163, 3825, 3854
Zero-point energy: 329 kJ/mol
Entropy at 298.15 K (vibrations below 60 cm^-1 counted as 60): 404.2 J/(mol K)
Rotational constants (GHz): 3.694, 0.673, 0.585

**OB(O)C/C=C\CCl, C4H8BClO2**

16
OB(O)C/C=C\CCl C4H8BClO2
O -0.9577 -0.0770 2.9723
B -0.3663 0.1968 1.7771
O 0.7510 0.9716 1.7718
C -1.0199 -0.3988 0.4576
C -0.0276 -1.1714 -0.3512
C 0.6283 -0.7519 -1.4396
C 0.4245 0.5720 -2.0827
Cl 1.5567 1.8106 -1.3938
H -0.4866 0.3403 3.6976
H 1.1132 1.1386 0.8956
H -1.4276 0.4372 -0.1163
H -1.8561 -1.0388 0.7378
H 0.2195 -2.1585 0.0235
H 1.3788 -1.3935 -1.8819
H -0.5712 0.9710 -1.9227
H 0.6411 0.5517 -3.1449

Harmonic vibrations (cm^-1): 38, 52, 90, 136, 255, 266, 367, 432, 474, 537, 583, 628, 657, 674, 768, 829, 855, 934, 974, 1005, 1041, 1070, 1077, 1158, 1213, 1223, 1283, 1287, 1370, 1430, 1444, 1471, 1504, 1695, 3042, 3102, 3110, 3151, 3169, 3187, 3784, 3846
Zero-point energy: 330 kJ/mol
Entropy at 298.15 K (vibrations below 60 cm^-1 counted as 60): 397.5 J/(mol K)
Rotational constants (GHz): 2.727, 0.980, 0.777

**OB(O)C/C=C/[SiH3], C3H9BO2Si**

16
OB(O)C/C=C/[SiH3] C3H9BO2Si
O -2.2958 2.5713 0.4556
B -1.5375 1.5105 0.0709
O -2.0289 0.6625 -0.8764
C -0.0982 1.3279 0.7082
C 0.3894 -0.0832 0.6322
C 1.1371 -0.5931 -0.3598
Si 1.6463 -2.3722 -0.4192
H -3.1276 2.6053 -0.0218
H -1.4170 -0.0533 -1.0657
H -0.1117 1.6893 1.7367
H 0.5771 1.9838 0.1504
H 0.0533 -0.7486 1.4237
H 1.4690 0.0910 -1.1387
H 1.0837 -3.0583 0.7609
H 3.1167 -2.5064 -0.4116
H 1.1441 -3.0265 -1.6454

Harmonic vibrations (cm^-1): 51, 58, 93, 144, 202, 257, 304, 417, 442, 527, 596, 624, 640, 655, 760, 786, 853, 889, 950, 955, 977, 1022, 1030, 1047, 1055, 1143, 1215, 1283, 1343, 1366, 1444, 1459, 1652, 2242, 2249, 2253, 3032, 3095, 3106, 3124, 3826, 3855
Zero-point energy: 317 kJ/mol
Entropy at 298.15 K (vibrations below 60 cm^-1 counted as 60): 397.7 J/(mol K)
Rotational constants (GHz): 6.205, 0.804, 0.741